**Deprotonation enthalpies (calculated, gas phase, 298.15 K, machine-learned potential, ±0.5 kcal/mol)**

N#CC1CCCCC1O

ion formed: atom, deprotonation enthalpy (kcal/mol)
N#CC1CCCCC1[O-]: O, 360.4
N#C[C-]1CCCCC1O: C, 367.2

CC(CC(N)=O)CC(F)(F)F

CC(CC([NH-])=O)CC(F)(F)F: N, 353.4
CC([CH-]C(N)=O)CC(F)(F)F: C, 365.4

Nc1ccc(C2NC(=O)C2C(F)(F)F)cc1

Nc1ccc(C2[N-]C(=O)C2C(F)(F)F)cc1: N, 345.0
[NH-]c1ccc(C2NC(=O)C2C(F)(F)F)cc1: N, 354.2
Nc1ccc(C2NC(=O)[C-]2C(F)(F)F)cc1: C, 354.7

CC(=O)Nc1ccccc1Cl

CC(=O)[N-]c1ccccc1Cl: N, 346.6
[CH2-]C(=O)Nc1ccccc1Cl: C, 364.1

C=CCCC(CN)C(=O)O

C=CCCC(CN)C(=O)[O-]: O, 340.0
C=CCC[C-](CN)C(=O)O: C, 366.6

CC(=O)Oc1ccc(OC(C)=O)s1

[CH2-]C(=O)Oc1ccc(OC(C)=O)s1: C, 355.1

C#CCC(C=C)OC(C)=O

C#CCC(C=C)OC([CH2-])=O: C, 365.4
[C-]#CCC(C=C)OC(C)=O: C, 374.4